**Reaction enthalpies from bond strengths, computed (isolated molecules, 298.15 K, bond dissociation enthalpies in kJ/mol, from a machine-learned potential, ±2 kJ/mol)**

CP(C)CC(=O)CCO + water (O) -> O=C(O)CCO + CP(C)C
Broken: C-C in CP(C)CC(=O)CCO 340.4, O-H in water (O) 496.4
Formed: C-O in O=C(O)CCO 462.1, C-H in CP(C)C 407.7
ΔH = 836.8 - 869.8 = -33.0 kJ/mol